Computed enthalpies of isomers (isolated molecules, 298.15 K)

C11H10 (±0.9 kJ/mol)

isomer,enthalpy above the lowest of these (kJ/mol)
C#CC[C@H]1C=CC2=CC=C[C@H]21,0.0
C#CC[C@H]1C=CC2=CC=C[C@@H]21,1.3

C3H7NO2S (±1.4 kJ/mol)

isomer,enthalpy above the lowest of these (kJ/mol)
C[S@](=O)CC(=N)O,0.0
C/[N+]([O-])=C/[S@](C)=O,242.7

C11H19N3O6S2 (±4 kJ/mol)

isomer,enthalpy above the lowest of these (kJ/mol)
COC(=O)OCCc1nc(NC[C@H]([C@@H](C)O)S(C)(=O)=O)ns1,0.0
CO[C@H]1CCC[C@@H]1S(=O)(=O)NCS(=O)(=O)c1n[nH]cc1CO,206.1